**Proton affinities, computed (gas phase, 298.15 K, ±0.6 kcal/mol)**

CNC(=O)c1cccc(N)c1:

ion formed: atom, proton affinity (kcal/mol)
CNC(=[OH+])c1cccc(N)c1: O, 220.8
CNC(=O)c1cccc([NH3+])c1: N, 210.0

CNC(=O)c1cccc(NC(C)=O)c1:

CNC(=[OH+])c1cccc(NC(C)=O)c1: O, 221.7
CNC(=O)c1cccc(NC(C)=[OH+])c1: O, 211.6